# Conformers, calculated (gas phase, atoms numbered as in the SMILES, hydrogens last, from a machine-learned potential, ±0.1 kcal/mol)

## N#Cc1ccc(/C=C\COO)cc1

{"conformer": "1", "shape": "C5-C6-C7-C8 -36°; C7-C8-C9-O10 93°; C8-C9-O10-O11 -178°; C9-O10-O11-H20 -117°", "relative_energy_kcal_per_mol": 0.00}
{"conformer": "2", "shape": "C5-C6-C7-C8 138°; C7-C8-C9-O10 121°; C8-C9-O10-O11 -71°; C9-O10-O11-H20 107°", "relative_energy_kcal_per_mol": 0.26}
{"conformer": "3", "shape": "C5-C6-C7-C8 -37°; C7-C8-C9-O10 89°; C8-C9-O10-O11 66°; C9-O10-O11-H20 -106°", "relative_energy_kcal_per_mol": 0.49}
{"conformer": "4", "shape": "C5-C6-C7-C8 134°; C7-C8-C9-O10 126°; C8-C9-O10-O11 -69°; C9-O10-O11-H20 -130°", "relative_energy_kcal_per_mol": 0.88}
{"conformer": "5", "shape": "C5-C6-C7-C8 134°; C7-C8-C9-O10 -10°; C8-C9-O10-O11 -70°; C9-O10-O11-H20 105°", "relative_energy_kcal_per_mol": 1.76}

## CO[C@@H]1CCS[C@@H]([Si](C)(C)C)CC1

{"conformer": "1", "shape": "C1-O2-C3-C4 -171°; S6-C7-Si8-C9 -49°", "relative_energy_kcal_per_mol": 0.00}
{"conformer": "2", "shape": "C1-O2-C3-C4 -154°; S6-C7-Si8-C9 -59°", "relative_energy_kcal_per_mol": 0.69}
{"conformer": "3", "shape": "C1-O2-C3-C4 -80°; S6-C7-Si8-C9 69°", "relative_energy_kcal_per_mol": 0.76}
{"conformer": "4", "shape": "C1-O2-C3-C4 -69°; S6-C7-Si8-C9 60°", "relative_energy_kcal_per_mol": 0.87}
{"conformer": "5", "shape": "C1-O2-C3-C4 -81°; S6-C7-Si8-C9 74°", "relative_energy_kcal_per_mol": 1.11}

## CC(=O)[C@@H]1C[C@@H]1/C=C/S(C)(=O)=O

{"conformer": "1", "shape": "C1-C2-C4-C5 -165°; C5-C6-C7-C8 145°; C7-C8-S9-C10 110°", "relative_energy_kcal_per_mol": 0.00}
{"conformer": "2", "shape": "C1-C2-C4-C5 -172°; C5-C6-C7-C8 6°; C7-C8-S9-C10 112°", "relative_energy_kcal_per_mol": 0.23}
{"conformer": "3", "shape": "C1-C2-C4-C5 -159°; C5-C6-C7-C8 -122°; C7-C8-S9-C10 -106°", "relative_energy_kcal_per_mol": 2.22}

## OB(O)CC[C@@]1(Cl)CCC[C@@H]1/C=C/c1ccccc1

{"conformer": "1", "shape": "H20-O1-B2-O3 -176°; O1-B2-O3-H21 0°; O1-B2-C4-C5 -167°; B2-C4-C5-C6 90°; C4-C5-C6-Cl7 66°", "relative_energy_kcal_per_mol": 0.00}
{"conformer": "2", "shape": "H20-O1-B2-O3 1°; O1-B2-O3-H21 179°; O1-B2-C4-C5 -34°; B2-C4-C5-C6 -77°; C4-C5-C6-Cl7 -64°", "relative_energy_kcal_per_mol": 0.21}
{"conformer": "3", "shape": "H20-O1-B2-O3 6°; O1-B2-O3-H21 -2°; O1-B2-C4-C5 50°; B2-C4-C5-C6 77°; C4-C5-C6-Cl7 -61°", "relative_energy_kcal_per_mol": 3.23}
{"conformer": "4", "shape": "H20-O1-B2-O3 5°; O1-B2-O3-H21 -2°; O1-B2-C4-C5 47°; B2-C4-C5-C6 79°; C4-C5-C6-Cl7 -59°", "relative_energy_kcal_per_mol": 3.28}
{"conformer": "5", "shape": "H20-O1-B2-O3 0°; O1-B2-O3-H21 0°; O1-B2-C4-C5 -2°; B2-C4-C5-C6 -179°; C4-C5-C6-Cl7 57°", "relative_energy_kcal_per_mol": 4.02}

## OB(O)CC[C@@]1(Cl)CCC[C@H]1/C=C\c1ccccc1

{"conformer": "1", "shape": "H20-O1-B2-O3 -179°; O1-B2-O3-H21 -177°; O1-B2-C4-C5 37°; B2-C4-C5-C6 172°; C4-C5-C6-Cl7 62°", "relative_energy_kcal_per_mol": 0.00}
{"conformer": "2", "shape": "H20-O1-B2-O3 -179°; O1-B2-O3-H21 1°; O1-B2-C4-C5 -176°; B2-C4-C5-C6 -179°; C4-C5-C6-Cl7 -63°", "relative_energy_kcal_per_mol": 0.38}
{"conformer": "3", "shape": "H20-O1-B2-O3 0°; O1-B2-O3-H21 179°; O1-B2-C4-C5 -37°; B2-C4-C5-C6 -75°; C4-C5-C6-Cl7 -65°", "relative_energy_kcal_per_mol": 0.39}
{"conformer": "4", "shape": "H20-O1-B2-O3 0°; O1-B2-O3-H21 0°; O1-B2-C4-C5 2°; B2-C4-C5-C6 179°; C4-C5-C6-Cl7 -64°", "relative_energy_kcal_per_mol": 3.23}

## O=CCC(=O)O/N=C/CO

{"conformer": "1", "shape": "O1-C2-C3-C4 142°; C2-C3-C4-O5 45°; C3-C4-O6-N7 -178°; C4-O6-N7-C8 -177°; N7-C8-C9-O10 1°; hydrogen bond O10-H···N7 2.09 Å", "relative_energy_kcal_per_mol": 0.00}
{"conformer": "2", "shape": "O1-C2-C3-C4 -145°; C2-C3-C4-O5 -41°; C3-C4-O6-N7 179°; C4-O6-N7-C8 -179°; N7-C8-C9-O10 0°; hydrogen bond O10-H···N7 2.08 Å", "relative_energy_kcal_per_mol": 0.02}
{"conformer": "3", "shape": "O1-C2-C3-C4 -124°; C2-C3-C4-O5 -107°; C3-C4-O6-N7 -4°; C4-O6-N7-C8 -175°; N7-C8-C9-O10 6°", "relative_energy_kcal_per_mol": 0.60}
{"conformer": "4", "shape": "O1-C2-C3-C4 144°; C2-C3-C4-O5 35°; C3-C4-O6-N7 -180°; C4-O6-N7-C8 176°; N7-C8-C9-O10 120°", "relative_energy_kcal_per_mol": 0.87}
{"conformer": "5", "shape": "O1-C2-C3-C4 138°; C2-C3-C4-O5 -5°; C3-C4-O6-N7 179°; C4-O6-N7-C8 178°; N7-C8-C9-O10 -121°", "relative_energy_kcal_per_mol": 1.08}